Tautomeric equilibria, computed (gas phase, 298.15 K, machine-learned potential, ±0.4 kcal/mol):

tautomer A: tautomer B | ΔH (A to B) (kcal/mol) | ΔG (A to B) (kcal/mol) | B at equilibrium (%)
CC=C(O)CN(C)C: CCC(O)=CN(C)C | -0.8 | -1.0 | 84
CCC(=O)CN(C)C: CCC(O)=CN(C)C | 5.9 | 6.2 | <1
OC(O)=CP: O=C(O)CP | -20.3 | -20.8 | >99
C=C(O)N=CBr: CC(=O)N=CBr | -16.4 | -17.2 | >99
N=C(O)CN=CCCN: NCCC=NCC(N)=O | -12.6 | -12.6 | >99
NCCC=NC=C(N)O: NCCC=NCC(N)=O | -15.3 | -15.9 | >99
N#CC=C(O)NCN: N#CCC(=O)NCN | -14.3 | -15.3 | >99
N#CCC(O)=NCN: N#CCC(=O)NCN | -13.1 | -13.6 | >99
Cc1c[nH]cc(C)c1=O: Cc1cncc(C)c1O | -1.0 | -1.3 | 90
CC1=CN=CC(C)C1=O: Cc1cncc(C)c1O | -19.9 | -19.5 | >99
N=CC(O)NC=CO: NCC(=O)NCC=O | -33.7 | -33.8 | >99
NCC(O)=NC=CO: NCC(=O)NCC=O | -14.4 | -15.2 | >99
NC=C(O)NC=CO: NCC(=O)NCC=O | -30.9 | -31.4 | >99
NC=C(O)NCC=O: NCC(=O)NCC=O | -26.0 | -26.7 | >99
O=Cc1cccc(=S)[nH]1: O=Cc1cccc(S)n1 | -1.0 | -1.6 | 93
O=NCc1conn1: ON=Cc1conn1 | -19.8 | -18.7 | >99
OC=C1CC1C1CCC1: O=CC1CC1C1CCC1 | -20.8 | -20.7 | >99
O=C([SiH3])C=CO: O=CCC(=O)[SiH3] | 4.4 | 3.7 | <1
O=CC=C(O)[SiH3]: O=CCC(=O)[SiH3] | 6.5 | 5.5 | <1
C#CC=C(O)O: C#CCC(=O)O | -15.7 | -16.0 | >99